Conformers (computed, gas phase, atoms numbered as in the SMILES, hydrogens last, from a machine-learned potential, ±0.4 kJ/mol)

COCCSC:

conformer: shape | energy above the lowest (kJ/mol)
- 1: C1-O2-C3-C4 -179°; O2-C3-C4-S5 69°; C3-C4-S5-C6 -81° | 0.0
- 2: C1-O2-C3-C4 180°; O2-C3-C4-S5 180°; C3-C4-S5-C6 -76° | 0.6
- 3: C1-O2-C3-C4 80°; O2-C3-C4-S5 177°; C3-C4-S5-C6 -74° | 4.9
- 4: C1-O2-C3-C4 177°; O2-C3-C4-S5 -69°; C3-C4-S5-C6 -78° | 5.5
- 5: C1-O2-C3-C4 79°; O2-C3-C4-S5 179°; C3-C4-S5-C6 77° | 5.6

CP(C)[C@H]1CC[C@H](c2ccco2)C1:

- 1: C1-P2-C4-C5 171°; C6-C7-C8-C9 1° | 0.0
- 2: C1-P2-C4-C5 69°; C6-C7-C8-C9 121° | 0.1
- 3: C1-P2-C4-C5 176°; C6-C7-C8-C9 -116° | 0.3
- 4: C1-P2-C4-C5 74°; C6-C7-C8-C9 120° | 1.2
- 5: C1-P2-C4-C5 69°; C6-C7-C8-C9 -3° | 1.8

CP(C)[C@H]1CC[C@@H](c2ccco2)C1:

- 1: C1-P2-C4-C5 167°; C6-C7-C8-C9 101° | 0.0
- 2: C1-P2-C4-C5 176°; C6-C7-C8-C9 6° | 0.9
- 3: C1-P2-C4-C5 170°; C6-C7-C8-C9 -120° | 1.3
- 4: C1-P2-C4-C5 69°; C6-C7-C8-C9 115° | 1.4
- 5: C1-P2-C4-C5 173°; C6-C7-C8-C9 -127° | 2.1

C=C[C@H](OC#N)C(=C)C:

- 1: C1-C2-C3-O4 1°; C2-C3-O4-C5 173°; C2-C3-C7-C8 -121° | 0.0
- 2: C1-C2-C3-O4 -110°; C2-C3-O4-C5 70°; C2-C3-C7-C8 -14° | 1.4
- 3: C1-C2-C3-O4 -113°; C2-C3-O4-C5 -38°; C2-C3-C7-C8 -116° | 6.0
- 4: C1-C2-C3-O4 -10°; C2-C3-O4-C5 -61°; C2-C3-C7-C8 -122° | 9.1

NC(=O)N1CC[C@H](O)CC1=O:

- 1: H12-N1-C2-O3 6°; N1-C2-N4-C5 -180°; C6-C7-O8-H19 -179°; hydrogen bond N1-H···O11 1.82 Å | 0.0
- 2: H12-N1-C2-O3 172°; N1-C2-N4-C5 -179°; C6-C7-O8-H19 62°; hydrogen bond N1-H···O11 1.82 Å | 0.8

N#C[C@](O)(Cc1ccc([N+](=O)[O-])cc1)C1CC1:

- 1: C2-C3-O4-H18 73°; C2-C3-C5-C6 -64°; C3-C5-C6-C7 -95°; C8-C9-N10-O11 -1°; C2-C3-C15-C16 31° | 0.0
- 2: C2-C3-O4-H18 77°; C2-C3-C5-C6 -174°; C3-C5-C6-C7 -79°; C8-C9-N10-O11 0°; C2-C3-C15-C16 35° | 0.6
- 3: C2-C3-O4-H18 -64°; C2-C3-C5-C6 64°; C3-C5-C6-C7 -89°; C8-C9-N10-O11 -2°; C2-C3-C15-C16 35° | 2.0
- 4: C2-C3-O4-H18 50°; C2-C3-C5-C6 -65°; C3-C5-C6-C7 -95°; C8-C9-N10-O11 2°; C2-C3-C15-C16 -92° | 5.5